Bond lengths and angles (calculated, isolated molecules, atoms numbered as in the SMILES, hydrogens last)

**CSc1cnnnc1C#CCO**

bond: length (Å)
C1-S2: 1.809
S2-C3: 1.755
C3:C4: 1.389
C4:N5: 1.331
N5:N6: 1.326
N6:N7: 1.314
N7:C8: 1.349
C8-C9: 1.425
C9#C10: 1.208
C10-C11: 1.464
C11-O12: 1.416
C8:C3: 1.395
C1-H13: 1.086
C1-H14: 1.085
C1-H15: 1.087
C4-H16: 1.082
C11-H17: 1.088
C11-H18: 1.092
O12-H19: 0.960

angle: value (degrees)
C1-S2-C3: 102.5
S2-C3-C4: 119.7
S2-C3-C8: 126.1
C4-C3-C8: 114.1
C3-C4-N5: 123.1
C4-N5-N6: 119.4
N5-N6-N7: 121.5
N6-N7-C8: 120.5
N7-C8-C9: 116.1
N7-C8-C3: 121.3
C9-C8-C3: 122.6
C8-C9-C10: 178.8
C9-C10-C11: 176.6
C10-C11-O12: 112.2

**COCc1ccc(C#N)[nH]1**

bond: length (Å)
C1-O2: 1.415
O2-C3: 1.413
C3-C4: 1.493
C4:C5: 1.378
C5:C6: 1.415
C6:C7: 1.379
C7-C8: 1.416
C8#N9: 1.159
C7:N10: 1.373
N10:C4: 1.362
C1-H11: 1.093
C1-H12: 1.093
C1-H13: 1.085
C3-H14: 1.094
C3-H15: 1.089
C5-H16: 1.076
C6-H17: 1.075
N10-H18: 1.005

angle: value (degrees)
C1-O2-C3: 112.1
O2-C3-C4: 112.0
C3-C4-C5: 132.0
C3-C4-N10: 120.1
C5-C4-N10: 107.9
C4-C5-C6: 107.7
C5-C6-C7: 106.9
C6-C7-C8: 130.4
C6-C7-N10: 108.0
C8-C7-N10: 121.7
C7-C8-N9: 179.3
C7-N10-C4: 109.5

**NC(=O)[C@H]1CN[C@H](C(F)(F)F)OC1**

bond: length (Å)
N1-C2: 1.357
C2=O3: 1.217
C2-C4: 1.514
C4-C5: 1.526
C5-N6: 1.461
N6-C7: 1.443
C7-C8: 1.521
C8-F9: 1.324
C8-F10: 1.331
C8-F11: 1.344
C7-O12: 1.394
O12-C13: 1.420
C13-C4: 1.526
N1-H14: 1.001
N1-H15: 1.004
C4-H16: 1.091
C5-H17: 1.097
C5-H18: 1.089
N6-H19: 1.012
C7-H20: 1.104
C13-H21: 1.095
C13-H22: 1.087

angle: value (degrees)
N1-C2-O3: 122.5
N1-C2-C4: 115.7
O3-C2-C4: 121.8
C2-C4-C5: 110.2
C2-C4-C13: 109.3
C5-C4-C13: 108.2
C4-C5-N6: 108.1
C5-N6-C7: 110.2
N6-C7-C8: 109.8
N6-C7-O12: 110.8
C8-C7-O12: 106.9
C7-C8-F9: 112.9
C7-C8-F10: 110.8
C7-C8-F11: 109.3

**C#C[C@H](C=O)/C=C\N(C)C**

bond: length (Å)
C1#C2: 1.205
C2-C3: 1.462
C3-C4: 1.527
C4=O5: 1.205
C3-C6: 1.514
C6=C7: 1.350
C7-N8: 1.373
N8-C9: 1.449
N8-C10: 1.447
C1-H11: 1.062
C3-H12: 1.086
C4-H13: 1.103
C6-H14: 1.081
C7-H15: 1.084
C9-H16: 1.089
C9-H17: 1.088
C9-H18: 1.095
C10-H19: 1.094
C10-H20: 1.088
C10-H21: 1.088

angle: value (degrees)
C1-C2-C3: 177.2
C2-C3-C4: 109.2
C2-C3-C6: 111.4
C4-C3-C6: 106.5
C3-C4-O5: 123.5
C3-C6-C7: 129.8
C6-C7-N8: 132.6
C7-N8-C9: 116.3
C7-N8-C10: 121.3
C9-N8-C10: 115.2

**C#CCC/C(=N/CC)OC**

bond: length (Å)
C1#C2: 1.206
C2-C3: 1.462
C3-C4: 1.525
C4-C5: 1.502
C5=N6: 1.265
N6-C7: 1.458
C7-C8: 1.515
C5-O9: 1.364
O9-C10: 1.422
C1-H11: 1.061
C3-H12: 1.088
C3-H13: 1.089
C4-H14: 1.092
C4-H15: 1.092
C7-H16: 1.093
C7-H17: 1.093
C8-H18: 1.090
C8-H19: 1.089
C8-H20: 1.089
C10-H21: 1.089
C10-H22: 1.089
C10-H23: 1.085

angle: value (degrees)
C1-C2-C3: 178.7
C2-C3-C4: 111.1
C3-C4-C5: 112.1
C4-C5-N6: 121.4
C4-C5-O9: 118.3
N6-C5-O9: 120.3
C5-N6-C7: 117.6
N6-C7-C8: 110.0
C5-O9-C10: 119.6

**C1SC[C@H]2CC[C@@H]2CS1**

bond: length (Å)
C1-S2: 1.806
S2-C3: 1.809
C3-C4: 1.507
C4-C5: 1.544
C5-C6: 1.545
C6-C7: 1.546
C7-C8: 1.509
C8-S9: 1.820
S9-C1: 1.807
C7-C4: 1.545
C1-H10: 1.089
C1-H11: 1.089
C3-H12: 1.092
C3-H13: 1.091
C4-H14: 1.093
C5-H15: 1.091
C5-H16: 1.087
C6-H17: 1.090
C6-H18: 1.087
C7-H19: 1.093
C8-H20: 1.091
C8-H21: 1.090

angle: value (degrees)
S2-C1-S9: 119.7
C1-S2-C3: 99.4
S2-C3-C4: 112.5
C3-C4-C5: 121.1
C3-C4-C7: 119.4
C5-C4-C7: 87.9
C4-C5-C6: 87.5
C5-C6-C7: 87.9
C6-C7-C8: 119.2
C6-C7-C4: 87.5
C8-C7-C4: 118.5
C7-C8-S9: 115.2
C8-S9-C1: 104.7